**Tautomers, calculated (gas phase, 298.15 K, ±0.5 kcal/mol)**

tautomer A: tautomer B, ΔH (A to B) (kcal/mol), ΔG (A to B) (kcal/mol)
- C#Cc1cccc(C(=O)NCF)c1: C#Cc1cccc(C(O)=NCF)c1, 11.0, 11.3
- CCCC(=O)OCOC: CCC=C(O)OCOC, 24.8, 24.3